## Bond dissociation enthalpies, calculated (gas phase, 298.15 K, machine-learned potential, ±0.02 eV)

### O=CCOC(=O)CCO

| bond | radicals formed | bond dissociation enthalpy (eV) |
| --- | --- | --- |
| C-C | [CH]=O (formyl radical) + [CH2]OC(=O)CCO | 3.527 |
| C-O | [CH2]C=O + [O]C(=O)CCO | 3.555 |
| C-O | [O]CC=O + O=[C]CCO | 4.396 |
| C-C | O=[C]OCC=O + [CH2]CO | 4.255 |
| C-C | [CH2]C(=O)OCC=O + [CH2]O | 3.715 |
| C-O | [CH2]CC(=O)OCC=O + [OH] (hydroxyl radical) | 4.185 |
| C-H | O=[C]COC(=O)CCO + [H] (hydrogen atom) | 3.898 |
| C-H | O=C[CH]OC(=O)CCO + [H] (hydrogen atom) | 3.924 |
| C-H | O=CCOC(=O)[CH]CO + [H] (hydrogen atom) | 4.188 |
| C-H | O=CCOC(=O)C[CH]O + [H] (hydrogen atom) | 4.162 |
| O-H | [O]CCC(=O)OCC=O + [H] (hydrogen atom) | 4.671 |

### O=CC1CCN(F)CC1

| bond | radicals formed | bond dissociation enthalpy (eV) |
| --- | --- | --- |
| C-C | [CH]=O (formyl radical) + FN1CC[CH]CC1 | 3.564 |
| F-N | O=CC1CC[N]CC1 + [F] (fluorine atom) | 3.132 |
| C-H | O=[C]C1CCN(F)CC1 + [H] (hydrogen atom) | 3.876 |
| C-H | O=C[C]1CCN(F)CC1 + [H] (hydrogen atom) | 3.784 |
| C-H | O=CC1[CH]CN(F)CC1 + [H] (hydrogen atom) | 4.369 |
| C-H | O=CC1C[CH]N(F)CC1 + [H] (hydrogen atom) | 4.176 |